Conformers, calculated (isolated molecules, atoms numbered as in the SMILES, hydrogens last, from a machine-learned potential, ±0.4 kJ/mol)

CCO[C@@H](C=O)C(=O)c1c(Sc2nc(C#CC#N)no2)c[nH]c1C

| conformer | shape | ΔE (kJ/mol) |
| --- | --- | --- |
| 1 | C1-C2-O3-C4 73°; C2-O3-C4-C5 150°; O3-C4-C5-O6 155°; O3-C4-C7-O8 130°; C4-C7-C9-C10 -12° | 0.0 |
| 2 | C1-C2-O3-C4 175°; C2-O3-C4-C5 71°; O3-C4-C5-O6 -127°; O3-C4-C7-O8 -127°; C4-C7-C9-C10 19° | 5.9 |
| 3 | C1-C2-O3-C4 172°; C2-O3-C4-C5 71°; O3-C4-C5-O6 1°; O3-C4-C7-O8 -126°; C4-C7-C9-C10 19° | 6.8 |
| 4 | C1-C2-O3-C4 178°; C2-O3-C4-C5 166°; O3-C4-C5-O6 148°; O3-C4-C7-O8 139°; C4-C7-C9-C10 156° | 8.7 |
| 5 | C1-C2-O3-C4 72°; C2-O3-C4-C5 151°; O3-C4-C5-O6 149°; O3-C4-C7-O8 139°; C4-C7-C9-C10 156° | 12.6 |

O=C(O)C/N=C\CCc1ccccc1

| conformer | shape | ΔE (kJ/mol) |
| --- | --- | --- |
| 1 | O1-C2-O3-H15 179°; O1-C2-C4-N5 -177°; C2-C4-N5-C6 177°; N5-C6-C7-C8 101°; C6-C7-C8-C9 -67°; hydrogen bond O3-H···N5 1.90 Å | 0.0 |
| 2 | O1-C2-O3-H15 -179°; O1-C2-C4-N5 178°; C2-C4-N5-C6 -176°; N5-C6-C7-C8 99°; C6-C7-C8-C9 61°; hydrogen bond O3-H···N5 1.90 Å | 7.2 |
| 3 | O1-C2-O3-H15 180°; O1-C2-C4-N5 -177°; C2-C4-N5-C6 172°; N5-C6-C7-C8 -96°; C6-C7-C8-C9 -179°; hydrogen bond O3-H···N5 1.91 Å | 7.3 |
| 4 | O1-C2-O3-H15 -180°; O1-C2-C4-N5 179°; C2-C4-N5-C6 -175°; N5-C6-C7-C8 104°; C6-C7-C8-C9 179°; hydrogen bond O3-H···N5 1.91 Å | 7.4 |

CCNC(=O)c1cccc(N(CC)CN[Si](C)(C)C)n1

| conformer | shape | ΔE (kJ/mol) |
| --- | --- | --- |
| 1 | C1-C2-N3-C4 -80°; C2-N3-C4-O5 -3°; N3-C4-C6-C7 -178°; C9-C10-N11-C12 -2°; C10-N11-C12-C13 84° | 0.0 |
| 2 | C1-C2-N3-C4 -83°; C2-N3-C4-O5 -3°; N3-C4-C6-C7 177°; C9-C10-N11-C12 -176°; C10-N11-C12-C13 76° | 4.8 |
| 3 | C1-C2-N3-C4 83°; C2-N3-C4-O5 2°; N3-C4-C6-C7 -178°; C9-C10-N11-C12 -169°; C10-N11-C12-C13 75° | 6.0 |
| 4 | C1-C2-N3-C4 87°; C2-N3-C4-O5 4°; N3-C4-C6-C7 -177°; C9-C10-N11-C12 168°; C10-N11-C12-C13 84° | 10.3 |
| 5 | C1-C2-N3-C4 80°; C2-N3-C4-O5 4°; N3-C4-C6-C7 178°; C9-C10-N11-C12 -7°; C10-N11-C12-C13 86° | 10.4 |

O=C=C(CCC(=O)O)c1ccc(C(F)(F)F)cc1

| conformer | shape | ΔE (kJ/mol) |
| --- | --- | --- |
| 1 | C2-C3-C4-C5 101°; C3-C4-C5-C6 -70°; C4-C5-C6-O7 -11°; C5-C6-O8-H23 179°; C2-C3-C9-C10 179° | 0.0 |
| 2 | C2-C3-C4-C5 110°; C3-C4-C5-C6 176°; C4-C5-C6-O7 -3°; C5-C6-O8-H23 180°; C2-C3-C9-C10 168° | 4.8 |
| 3 | C2-C3-C4-C5 109°; C3-C4-C5-C6 175°; C4-C5-C6-O7 -3°; C5-C6-O8-H23 180°; C2-C3-C9-C10 172° | 4.8 |
| 4 | C2-C3-C4-C5 107°; C3-C4-C5-C6 -58°; C4-C5-C6-O7 136°; C5-C6-O8-H23 -180°; C2-C3-C9-C10 -10° | 6.3 |
| 5 | C2-C3-C4-C5 107°; C3-C4-C5-C6 170°; C4-C5-C6-O7 -80°; C5-C6-O8-H23 -177°; C2-C3-C9-C10 173° | 8.3 |

COc1ccc([C@@H](O)[C@@H](O)CF)cc1

| conformer | shape | ΔE (kJ/mol) |
| --- | --- | --- |
| 1 | C1-O2-C3-C4 -178°; C5-C6-C7-O8 167°; C6-C7-O8-H21 171°; C6-C7-C9-O10 -178°; C7-C9-O10-H23 167°; hydrogen bond O8-H···O10 2.19 Å | 0.0 |
| 2 | C1-O2-C3-C4 179°; C5-C6-C7-O8 167°; C6-C7-O8-H21 70°; C6-C7-C9-O10 -180°; C7-C9-O10-H23 36°; hydrogen bond O10-H···O8 2.20 Å | 5.0 |
| 3 | C1-O2-C3-C4 1°; C5-C6-C7-O8 140°; C6-C7-O8-H21 -47°; C6-C7-C9-O10 -67°; C7-C9-O10-H23 -50° | 5.4 |
| 4 | C1-O2-C3-C4 1°; C5-C6-C7-O8 140°; C6-C7-O8-H21 -48°; C6-C7-C9-O10 64°; C7-C9-O10-H23 172° | 7.4 |
| 5 | C1-O2-C3-C4 -180°; C5-C6-C7-O8 141°; C6-C7-O8-H21 -60°; C6-C7-C9-O10 55°; C7-C9-O10-H23 -52° | 8.8 |

COc1cc2ccc(C)cc2nn1

| conformer | shape | ΔE (kJ/mol) |
| --- | --- | --- |
| 1 | C1-O2-C3-C4 179° | 0.0 |
| 2 | C1-O2-C3-C4 1° | 13.4 |